Calculated conformers (gas phase, atoms numbered as in the SMILES, hydrogens last, ±0.4 kJ/mol):

C[C@H](c1ccnnc1)[C@@H]1CCc2ccccc2C1:

| conformer | shape | energy above the lowest (kJ/mol) |
| --- | --- | --- |
| 1 | C1-C2-C3-C4 -58°; C1-C2-C9-C10 -56° | 0.0 |
| 2 | C1-C2-C3-C4 -62°; C1-C2-C9-C10 -59° | 1.0 |
| 3 | C1-C2-C3-C4 117°; C1-C2-C9-C10 -60° | 1.6 |
| 4 | C1-C2-C3-C4 -29°; C1-C2-C9-C10 54° | 3.7 |
| 5 | C1-C2-C3-C4 139°; C1-C2-C9-C10 -173° | 4.1 |

C=C(/C=C\CN)OC(F)(F)F:

| conformer | shape | energy above the lowest (kJ/mol) |
| --- | --- | --- |
| 1 | C1-C2-C3-C4 -178°; C3-C4-C5-N6 173°; C4-C5-N6-H18 175°; C1-C2-O7-C8 -3°; C2-O7-C8-F9 -60° | 0.0 |
| 2 | C1-C2-C3-C4 -174°; C3-C4-C5-N6 -122°; C4-C5-N6-H18 -172°; C1-C2-O7-C8 -85°; C2-O7-C8-F9 -173° | 0.4 |
| 3 | C1-C2-C3-C4 170°; C3-C4-C5-N6 87°; C4-C5-N6-H18 56°; C1-C2-O7-C8 -7°; C2-O7-C8-F9 -58° | 0.6 |
| 4 | C1-C2-C3-C4 178°; C3-C4-C5-N6 -132°; C4-C5-N6-H18 72°; C1-C2-O7-C8 -2°; C2-O7-C8-F9 -179° | 0.8 |
| 5 | C1-C2-C3-C4 -46°; C3-C4-C5-N6 -138°; C4-C5-N6-H18 70°; C1-C2-O7-C8 127°; C2-O7-C8-F9 -166° | 1.1 |

CN(c1ncc(O)n1B(O)O[Si](C)(C)C)[C@H]1CCS[C@H]([N+](=O)[O-])C1:

| conformer | shape | energy above the lowest (kJ/mol) |
| --- | --- | --- |
| 1 | C1-N2-C3-N4 -21°; C5-C6-O7-H29 162°; C6-N8-B9-O10 5°; N8-B9-O10-H30 178°; N8-B9-O11-Si12 167°; N2 on C16 equatorial; N21 on C20 axial; hydrogen bond O7-H···O10 1.83 Å | 0.0 |
| 2 | C1-N2-C3-N4 -94°; C5-C6-O7-H29 -180°; C6-N8-B9-O10 10°; N8-B9-O10-H30 177°; N8-B9-O11-Si12 163°; N2 on C16 axial; N21 on C20 equatorial; hydrogen bond O7-H···O10 1.83 Å | 3.4 |
| 3 | C1-N2-C3-N4 -36°; C5-C6-O7-H29 -162°; C6-N8-B9-O10 -27°; N8-B9-O10-H30 175°; N8-B9-O11-Si12 -51°; N2 on C16 equatorial; N21 on C20 axial; hydrogen bond O7-H···O10 1.93 Å | 5.2 |
| 4 | C1-N2-C3-N4 -94°; C5-C6-O7-H29 -166°; C6-N8-B9-O10 170°; N8-B9-O10-H30 -176°; N8-B9-O11-Si12 -148°; N2 on C16 axial; N21 on C20 equatorial; hydrogen bond O7-H···O11 1.89 Å | 12.1 |
| 5 | C1-N2-C3-N4 -28°; C5-C6-O7-H29 -17°; C6-N8-B9-O10 -150°; N8-B9-O10-H30 -178°; N8-B9-O11-Si12 38°; N2 on C16 equatorial; N21 on C20 axial | 13.1 |

CN(c1ncc(O)n1B(O)O[Si](C)(C)C)[C@H]1CCS[C@@H]([N+](=O)[O-])C1:

| conformer | shape | energy above the lowest (kJ/mol) |
| --- | --- | --- |
| 1 | C1-N2-C3-N4 -58°; C5-C6-O7-H29 179°; C6-N8-B9-O10 176°; N8-B9-O10-H30 -1°; N8-B9-O11-Si12 -177°; hydrogen bond O7-H···O11 1.89 Å | 0.0 |
| 2 | C1-N2-C3-N4 -44°; C5-C6-O7-H29 177°; C6-N8-B9-O10 172°; N8-B9-O10-H30 -3°; N8-B9-O11-Si12 178°; N2 on C16 equatorial; N21 on C20 equatorial; hydrogen bond O7-H···O11 1.90 Å | 0.2 |
| 3 | C1-N2-C3-N4 38°; C5-C6-O7-H29 -176°; C6-N8-B9-O10 -170°; N8-B9-O10-H30 3°; N8-B9-O11-Si12 -177°; hydrogen bond O7-H···O11 1.90 Å | 5.0 |
| 4 | C1-N2-C3-N4 114°; C5-C6-O7-H29 5°; C6-N8-B9-O10 -5°; N8-B9-O10-H30 -1°; N8-B9-O11-Si12 -171°; N2 on C16 equatorial; N21 on C20 equatorial | 27.0 |
| 5 | C1-N2-C3-N4 108°; C5-C6-O7-H29 -176°; C6-N8-B9-O10 -11°; N8-B9-O10-H30 -180°; N8-B9-O11-Si12 -170°; hydrogen bond O7-H···O10 1.83 Å | 51.3 |

C#CCc1cc(OC(C)=O)on1:

| conformer | shape | energy above the lowest (kJ/mol) |
| --- | --- | --- |
| 1 | C2-C3-C4-C5 -49°; C5-C6-O7-C8 -3°; C6-O7-C8-C9 179° | 0.0 |
| 2 | C2-C3-C4-C5 -49°; C5-C6-O7-C8 -102°; C6-O7-C8-C9 -176° | 5.3 |
| 3 | C2-C3-C4-C5 -41°; C5-C6-O7-C8 101°; C6-O7-C8-C9 177° | 6.0 |
| 4 | C2-C3-C4-C5 -47°; C5-C6-O7-C8 -114°; C6-O7-C8-C9 3° | 17.6 |

O=C(c1cccc(OCc2ccccn2)c1)C(F)F:

| conformer | shape | energy above the lowest (kJ/mol) |
| --- | --- | --- |
| 1 | O1-C2-C3-C4 180°; C6-C7-O8-C9 179°; C7-O8-C9-C10 73°; O8-C9-C10-C11 22°; O1-C2-C17-F18 -120° | 0.0 |
| 2 | O1-C2-C3-C4 4°; C6-C7-O8-C9 -179°; C7-O8-C9-C10 -71°; O8-C9-C10-C11 -26°; O1-C2-C17-F18 -122° | 0.1 |
| 3 | O1-C2-C3-C4 -179°; C6-C7-O8-C9 -179°; C7-O8-C9-C10 178°; O8-C9-C10-C11 -2°; O1-C2-C17-F18 -121° | 1.7 |
| 4 | O1-C2-C3-C4 0°; C6-C7-O8-C9 -4°; C7-O8-C9-C10 -70°; O8-C9-C10-C11 -33°; O1-C2-C17-F18 120° | 1.7 |
| 5 | O1-C2-C3-C4 0°; C6-C7-O8-C9 0°; C7-O8-C9-C10 179°; O8-C9-C10-C11 -1°; O1-C2-C17-F18 121° | 3.8 |